# Effects of one substituent, calculated (isolated molecules, 298.15 K, machine-learned potential, ±2 kJ/mol)

## Bond dissociation enthalpy

substituent: molecule | product | bond dissociation enthalpy (kJ/mol)
- vinyl: C=CCC(=O)CC=O | [CH2]C=C + O=[C]CC=O | 289.3
- phenyl: O=CCC(=O)Cc1ccccc1 | O=[C]CC=O + [CH2]c1ccccc1 | 305.6
- formyl: O=CCC(=O)CC=O | [CH2]C=O + O=[C]CC=O | 321.0
- acetyl: CC(=O)CC(=O)CC=O | [CH2]C(C)=O + O=[C]CC=O | 330.9
- methoxy: COCC(=O)CC=O | [CH2]OC + O=[C]CC=O | 337.8
- methyl: CCC(=O)CC=O | [CH2]C + O=[C]CC=O | 354.2
- ethyl: CCCC(=O)CC=O | [CH2]CC + O=[C]CC=O | 354.5
- H: CC(=O)CC=O | [CH3] + O=[C]CC=O | 355.6
- benzyl: O=CCC(=O)CCc1ccccc1 | O=[C]CC=O + [CH2]Cc1ccccc1 | 358.7
- aminomethyl: NCCC(=O)CC=O | [CH2]CN + O=[C]CC=O | 361.7
- hydroxymethyl: O=CCC(=O)CCO | O=[C]CC=O + [CH2]CO | 363.4
- methylsulfonyl: CS(=O)(=O)CC(=O)CC=O | [CH2]S(C)(=O)=O + O=[C]CC=O | 363.9

## Loss of hydrogen from the alcohol

substituent: molecule | product | reaction enthalpy (kJ/mol)
- ethyl: CCCC(C)O | CCCC(C)=O + [H][H] | 55.1
- H: CC(C)O | CC(C)=O + [H][H] | 55.9
- vinyl: C=CCC(C)O | C=CCC(C)=O + [H][H] | 65.6
- acetoxy: CC(=O)OCC(C)O | CC(=O)COC(C)=O + [H][H] | 68.1
- ethynyl: C#CCC(C)O | C#CCC(C)=O + [H][H] | 68.7
- mercapto: CC(O)CS | CC(=O)CS + [H][H] | 68.9
- dimethylamino: CC(O)CN(C)C | CC(=O)CN(C)C + [H][H] | 70.8
- acetyl: CC(=O)CC(C)O | CC(=O)CC(C)=O + [H][H] | 71.0
- trifluoromethyl: CC(O)CC(F)(F)F | CC(=O)CC(F)(F)F + [H][H] | 71.4
- methoxy: COCC(C)O | COCC(C)=O + [H][H] | 71.6
- formyl: CC(O)CC=O | CC(=O)CC=O + [H][H] | 74.1
- bromo: CC(O)CBr | CC(=O)CBr + [H][H] | 75.4

## Proton affinity

substituent: molecule | product | proton affinity (kJ/mol)
- H: COC(C)CN | COC(C)C[NH3+] | 940.4
- isopropenyl: C=C(C)CC(CN)OC | C=C(C)CC(C[NH3+])OC | 953.9
- vinyl: C=CCC(CN)OC | C=CCC(C[NH3+])OC | 956.7
- methylthio: COC(CN)CSC | COC(C[NH3+])CSC | 966.1
- carboxy: COC(CN)CC(=O)O | COC(C[NH3+])CC(=O)O | 969.7
- 4-aminophenyl: COC(CN)Cc1ccc(N)cc1 | COC(C[NH3+])Cc1ccc(N)cc1 | 986.1
- dimethylamino: COC(CN)CN(C)C | COC(C[NH3+])CN(C)C | 1000.9